# Geometry (computed, isolated molecules, Å, at the energy minimum)

## CN(C)c1ccc2ccc(C(F)(F)F)cc2n1, C12H11F3N2

Rotational constants (GHz): 1.124, 0.228, 0.197

28
CN(C)c1ccc2ccc(C(F)(F)F)cc2n1 C12H11F3N2
H -1.6681 -0.8208 -4.0910
H -0.3422 -2.4464 -2.7817
C -2.3958 1.6543 -3.3784
H -0.0495 1.8134 2.7023
N 0.0243 0.5250 0.6970
C 0.6583 -2.0220 -0.2828
F -1.7502 1.9854 -4.5073
H 1.6852 2.1008 2.5825
C -0.1072 -1.1379 -1.0838
C 1.0715 -1.6345 0.9548
H 3.0693 -0.6767 2.8811
C 2.1078 -0.6677 3.4042
H 1.7977 -1.6958 3.5821
C -1.3068 -0.5718 -3.1038
C 0.7189 -0.3268 1.4290
N 1.0897 0.0701 2.6858
C -0.5726 -1.4703 -2.3755
C 0.9200 1.4669 3.0410
F -2.6700 2.7899 -2.7341
H 0.9830 1.5580 4.1224
H 2.2508 -0.1961 4.3718
C -1.1541 1.0481 -1.3013
C -0.3954 0.1311 -0.5343
F -3.5665 1.1180 -3.7543
H -1.3732 2.0159 -0.8762
C -1.5949 0.6957 -2.5501
H 1.6572 -2.3033 1.5642
H 0.9127 -3.0026 -0.6635

## CN(C)c1ccc2ccc(C(F)(F)F)nc2c1, C12H11F3N2

Rotational constants (GHz): 1.102, 0.231, 0.198

28
CN(C)c1ccc2ccc(C(F)(F)F)nc2c1 C12H11F3N2
H -2.9692 0.9784 3.3952
H -0.3568 0.4355 -1.7361
N 1.9544 -0.9674 -1.8519
H 1.2316 -1.2771 2.6341
C 0.8865 -0.9131 1.6751
H 3.9303 -0.5341 -1.1919
C 1.6324 -1.1394 0.5538
H 0.5713 -0.5589 -3.3668
N -1.9192 0.9753 0.1927
C 0.0187 0.0374 -0.8073
C 3.3518 -1.3188 -1.6911
C 1.5936 -0.3084 -3.0892
H 3.4602 -2.2423 -1.1260
C -2.3165 0.7584 2.5660
C -0.7622 0.2736 0.3426
F -3.6059 3.2576 0.6841
C 1.2039 -0.6770 -0.7306
H 1.6754 0.7826 -3.0239
H -0.8454 -0.3020 3.7024
C -1.1483 0.0554 2.7268
F -4.6343 1.4819 0.0386
C -2.6405 1.1912 1.2660
H 3.7791 -1.4886 -2.6748
H 2.2508 -0.6625 -3.8778
C -3.8972 1.9977 1.0198
F -4.6682 2.0494 2.1147
C -0.3370 -0.2042 1.6083
H 2.5605 -1.6805 0.6475

## CN(C)c1ccc2ccc(C(N)=O)cc2n1, C12H13N3O

Rotational constants (GHz): 1.276, 0.277, 0.230

29
CN(C)c1ccc2ccc(C(N)=O)cc2n1 C12H13N3O
N 2.7228 0.6750 -1.0992
O -4.1446 -0.8221 3.2178
H 0.9687 1.3470 -3.0223
C -0.8216 0.9033 -1.9805
C -2.7881 0.3252 -0.5636
H -0.3214 -0.7565 2.2198
C -3.2803 -0.1508 0.6233
H -4.3409 -0.2137 0.8153
C 0.5315 0.9771 -2.1092
H -3.4611 0.6418 -1.3501
N 0.8549 0.0802 0.1076
C -2.9965 -1.0793 2.9076
H 3.5400 -1.0440 -0.1655
C 3.5222 0.0458 -0.0650
H -2.6216 -2.2682 4.4947
C -2.3899 -0.5701 1.6376
H -1.3602 -2.2575 3.3277
C -1.0286 -0.4850 1.4480
H 3.0109 1.7647 -2.8738
C 1.3587 0.5612 -1.0131
H 4.4224 0.9383 -2.2421
H -1.4668 1.2153 -2.7915
H 3.1660 0.0084 -3.0683
H 3.1109 0.2847 0.9092
C -1.3950 0.4163 -0.7792
C -0.4987 0.0139 0.2358
N -2.1820 -1.8279 3.7068
C 3.3504 0.8498 -2.3924
H 4.5377 0.4270 -0.1354

## CN(C)c1ccc2ccc(C=O)nc2c1, C12H12N2O

Rotational constants (GHz): 1.611, 0.313, 0.263

27
CN(C)c1ccc2ccc(C=O)nc2c1 C12H12N2O
H 2.7550 0.5936 2.0061
H 4.2632 0.3692 1.0982
C -2.8392 1.7588 -0.1519
C -0.8649 0.5946 -0.0974
C 3.1912 0.5152 1.0033
C -1.4943 -0.5537 -0.6418
H 3.2386 -2.4551 -0.5030
C -0.7026 -1.7058 -0.8535
H -2.8756 3.8219 0.5554
H 2.8591 -2.4568 1.2290
O -4.7036 3.2393 -0.0937
H 0.9211 1.4727 0.6435
C -3.5554 0.6710 -0.6968
N -1.5553 1.7447 0.1442
N 2.6366 -0.5840 0.2419
H 4.3394 -1.6939 0.6267
C 3.2892 -1.8679 0.4113
C 0.6307 -1.7131 -0.5520
H -3.3681 -1.3577 -1.3536
C 1.2776 -0.5587 -0.0125
H -4.6081 0.7882 -0.9050
H -1.1658 -2.5946 -1.2616
H 1.1978 -2.6131 -0.7288
H 3.0266 1.4572 0.4837
C 0.5091 0.5713 0.2194
C -3.5305 3.0468 0.1271
C -2.8718 -0.4902 -0.9383

## CN(C)c1ccc2ccc(Cl)nc2c1, C11H11ClN2

Rotational constants (GHz): 1.493, 0.316, 0.262

25
CN(C)c1ccc2ccc(Cl)nc2c1 C11H11ClN2
H -0.3344 2.4995 2.1279
C -1.9962 -1.6394 -3.0808
H 2.1704 1.3631 3.4824
H 1.7147 -1.4335 1.3481
C -0.8370 -0.0122 -1.1842
C 0.7106 2.5099 1.7971
H 2.6785 -0.0506 2.5794
H 1.3058 3.0441 2.5321
H -2.4931 -2.2110 -3.8481
C 0.6571 0.3546 0.6996
C -0.2684 0.8360 -0.2157
C -2.2656 -0.2586 -2.9381
N 1.2559 1.1787 1.6349
H -0.5897 1.8649 -0.2250
H 1.0930 -0.0371 3.3723
H -0.8466 -3.2439 -2.2690
C -1.0950 -2.1922 -2.2122
C 0.4510 -1.8616 -0.2885
N -1.7393 0.5343 -2.0576
Cl -3.4084 0.4420 -4.0450
C -0.4851 -1.3818 -1.2316
C 1.0032 -1.0292 0.6459
H 0.7673 3.0588 0.8593
H 0.7305 -2.9070 -0.3089
C 1.8208 0.5722 2.8255

## CN(C)c1ccc2ccc([N+](=O)[O-])nc2c1, C11H11N3O2

Rotational constants (GHz): 1.309, 0.279, 0.231

27
CN(C)c1ccc2ccc([N+](=O)[O-])nc2c1 C11H11N3O2
C 0.1010 0.1835 -0.7757
C 0.9795 0.6905 2.8082
N -1.7830 -0.9092 -1.8261
H -2.4995 -1.4350 0.6888
H -2.2823 -2.9226 -1.3574
C -1.0839 -0.5334 -0.6983
C 2.1424 1.4014 2.6525
H -0.8826 0.3103 -3.2679
C -1.5875 -0.8666 0.5981
H 2.7355 1.7543 3.4784
C -1.1284 -0.7376 -3.1064
O 4.3830 2.7980 2.1389
H -3.1452 -2.1869 -2.7160
N 3.8054 2.4263 1.1236
H -3.5675 -1.7338 -1.0768
N 1.9328 1.2967 0.2439
H 0.5537 0.4545 -1.7154
H 0.6076 0.4519 3.7959
C 2.5408 1.6563 1.3291
H -1.3438 -0.7427 2.7038
H -1.8104 -1.0456 -3.8930
C -2.7367 -1.9978 -1.7281
C 0.2628 0.2660 1.6728
H -0.2064 -1.3244 -3.1871
C -0.9386 -0.4780 1.7360
C 0.7749 0.5919 0.3912
O 4.1764 2.6319 -0.0129